**Tautomeric equilibria (computed, gas phase, 298.15 K, from a machine-learned potential, ±0.4 kcal/mol)**

tautomer A,tautomer B,ΔH (A to B) (kcal/mol),ΔG (A to B) (kcal/mol),B at equilibrium (%)
CC1=NC(C=O)C=C1,Cc1ccc(C=O)[nH]1,-21.4,-21.1,>99
C=C1C=CC(C=O)N1,Cc1ccc(C=O)[nH]1,-29.0,-29.4,>99
C=c1ccc(=CO)[nH]1,Cc1ccc(C=O)[nH]1,-27.9,-27.2,>99